Computed bonds broken and formed (gas phase, 298.15 K, bond dissociation enthalpies in kJ/mol, machine-learned potential, ±2 kJ/mol)

OCC1C=CCC1 + OO -> OC(O)C1C=CCC1 + O
Broken: C-H in OCC1C=CCC1 397.4, O-O in OO 209.5
Formed: C-O in OC(O)C1C=CCC1 420.1, H-O in O 496.4
ΔH = 606.9 - 916.5 = -309.6 kJ/mol